Electron affinities of radicals, computed (gas phase, 298.15 K, ±2 kJ/mol)

{"radical": "[CH2]C(=O)CC(N)CCc1ccccc1", "anion": "[CH2-]C(=O)CC(N)CCc1ccccc1", "electron_affinity_kj_per_mol": 205.2}
{"radical": "CC(=O)[CH]C(N)CCc1ccccc1", "anion": "CC(=O)[CH-]C(N)CCc1ccccc1", "electron_affinity_kj_per_mol": 204.3}
{"radical": "CC(=O)CC([NH])CCc1ccccc1", "anion": "CC(=O)CC([NH-])CCc1ccccc1", "electron_affinity_kj_per_mol": 138.0}